# Tautomeric equilibria (computed, isolated molecules, 298.15 K, ±1.2 to 3 kJ/mol)

tautomer A: tautomer B | ΔH (A to B) (kJ/mol) | ΔG (A to B) (kJ/mol)
NCCCCCC=C(O)O: NCCCCCCC(=O)O | -81.1 | -90.1
C#CCCC=NCC=C: C#CCC=CNCC=C | -1.0 | -1.0
CCC1CCC(NC(O)=Nc2nc[nH]c2NC)OC1: CCC1CCC(NC(=O)Nc2nc[nH]c2NC)OC1 | -33.4 | -35.3
CCC1CCC(N=C(O)Nc2nc[nH]c2NC)OC1: CCC1CCC(NC(=O)Nc2nc[nH]c2NC)OC1 | -54.2 | -56.2
CCC1CCC(N=C(O)Nc2[nH]cnc2NC)OC1: CCC1CCC(NC(=O)Nc2nc[nH]c2NC)OC1 | -47.8 | -49.1
CCC1CCC(NC(=O)Nc2[nH]cnc2NC)OC1: CCC1CCC(NC(=O)Nc2nc[nH]c2NC)OC1 | 7.3 | 8.6
CC(O)=Nc1ccnc(N(C)C)n1: CC(=O)Nc1ccnc(N(C)C)n1 | -27.0 | -31.3
CC(=O)N=c1ccnc(N(C)C)[nH]1: CC(=O)Nc1ccnc(N(C)C)n1 | -33.2 | -35.9
C=C(O)N=c1ccnc(N(C)C)[nH]1: CC(=O)Nc1ccnc(N(C)C)n1 | -137.5 | -142.8
C=C(O)Nc1ccnc(N(C)C)n1: CC(=O)Nc1ccnc(N(C)C)n1 | -81.7 | -85.7
CC(C)(C)COC(O)=CC#N: CC(C)(C)COC(=O)CC#N | -67.7 | -70.2
OC=COCCl: O=CCOCCl | -23.3 | -23.2
OC(O)=C1C=CC(c2cccs2)=N1: O=C(O)c1ccc(-c2cccs2)[nH]1 | -96.9 | -97.8
O=C(O)C1C=CC(c2cccs2)=N1: O=C(O)c1ccc(-c2cccs2)[nH]1 | -77.1 | -77.1
CP(C)NC(=C(O)O)c1cccs1: CP(C)NC(C(=O)O)c1cccs1 | -66.1 | -69.1